Calculated conformers of CN(C)CCCOP(=O)(O)O (isolated molecules, atoms numbered as in the SMILES, hydrogens last, from a machine-learned potential, ±0.1 kcal/mol):

conformer: shape | energy above the lowest (kcal/mol)
1: C1-N2-C4-C5 -178°; N2-C4-C5-C6 60°; C4-C5-C6-O7 -77°; C5-C6-O7-P8 127°; C6-O7-P8-O9 60°; hydrogen bond O11-H···N2 1.61 Å | 0.00
2: C1-N2-C4-C5 -61°; N2-C4-C5-C6 -58°; C4-C5-C6-O7 81°; C5-C6-O7-P8 -122°; C6-O7-P8-O9 179°; hydrogen bond O11-H···N2 1.61 Å | 0.15
3: C1-N2-C4-C5 167°; N2-C4-C5-C6 -88°; C4-C5-C6-O7 74°; C5-C6-O7-P8 -90°; C6-O7-P8-O9 -16°; hydrogen bond O11-H···N2 1.66 Å | 1.03
4: C1-N2-C4-C5 85°; N2-C4-C5-C6 95°; C4-C5-C6-O7 -41°; C5-C6-O7-P8 -80°; C6-O7-P8-O9 -171°; hydrogen bond O11-H···N2 1.60 Å | 2.12
5: C1-N2-C4-C5 58°; N2-C4-C5-C6 49°; C4-C5-C6-O7 51°; C5-C6-O7-P8 -128°; C6-O7-P8-O9 -46°; hydrogen bond O11-H···N2 1.69 Å | 2.60